Computed proton affinities (isolated molecules, 298.15 K, ±0.5 kcal/mol)

**CC(C)(C)C=N**

ion formed: atom, proton affinity (kcal/mol)
CC(C)(C)C=[NH2+]: N, 222.1

**CC(=O)NCC#CBr**

CC(=[OH+])NCC#CBr: O, 211.2

**COC(=O)C1CC(C=O)CO1**

COC(=[OH+])C1CC(C=O)CO1: O, 213.0
COC(=O)C1CC(C=O)C[OH+]1: O, 200.5

**CC(C)(C)CNC(=O)C(O)CC(N)=O**

CC(C)(C)CNC(=[OH+])C(O)CC(N)=O: O, 227.3
CC(C)(C)CNC(=O)C(O)CC(N)=[OH+]: O, 220.8

**C#CCOC(=O)Cc1ccc(N)cc1**

C#CCOC(=O)Cc1ccc([NH3+])cc1: N, 211.9
C#CCOC(=[OH+])Cc1ccc(N)cc1: O, 208.7
C#CC[OH+]C(=O)Cc1ccc(N)cc1: O, 190.1

**C#Cc1cccc(OC(C)=O)c1C1CC1**

C#Cc1cccc(OC(C)=[OH+])c1C1CC1: O, 202.1
C#Cc1cccc([OH+]C(C)=O)c1C1CC1: O, 186.2

**[N-]=[N+]=NC(=O)CS**

[N-]=[N+]=NC(=[OH+])CS: O, 196.5

**O=C(NCS)OCF**

[OH+]=C(NCS)OCF: O, 200.1
O=C(NC[SH2+])OCF: S, 184.4
O=C(NCS)[OH+]CF: O, 175.9

**CC=NCBr**

CC=[NH+]CBr: N, 215.5